Conformers (computed, gas phase, atoms numbered as in the SMILES, hydrogens last, from a machine-learned potential, ±0.1 kcal/mol)

C[C@@H](C=O)C[Si](C)(C)C

conformer: shape | ΔE (kcal/mol)
1: C1-C2-C3-O4 3°; C1-C2-C5-Si6 63°; C2-C5-Si6-C7 40° | 0.00
2: C1-C2-C3-O4 -4°; C1-C2-C5-Si6 -54°; C2-C5-Si6-C7 -46° | 0.77
3: C1-C2-C3-O4 -119°; C1-C2-C5-Si6 84°; C2-C5-Si6-C7 -59° | 0.88

Cc1ccc([C@@H]2C=C2Oc2ccccc2)cc1

1: C4-C5-C6-C7 31°; C7-C8-O9-C10 2°; C8-O9-C10-C11 6° | 0.00
2: C4-C5-C6-C7 30°; C7-C8-O9-C10 1°; C8-O9-C10-C11 -176° | 0.02
3: C4-C5-C6-C7 25°; C7-C8-O9-C10 -1°; C8-O9-C10-C11 175° | 0.08
4: C4-C5-C6-C7 25°; C7-C8-O9-C10 171°; C8-O9-C10-C11 -36° | 0.37

CC[C@@H]1C[C@@H](N)C(=O)O1

1: C1-C2-C3-C4 176°; C4-C5-N6-H19 59° | 0.00
2: C1-C2-C3-C4 179°; C4-C5-N6-H19 -74° | 0.45
3: C1-C2-C3-C4 54°; C4-C5-N6-H19 176° | 0.56
4: C1-C2-C3-C4 -74°; C4-C5-N6-H19 -90° | 0.71
5: C1-C2-C3-C4 61°; C4-C5-N6-H19 56° | 1.73